Conformers (calculated, isolated molecules, atoms numbered as in the SMILES, hydrogens last, machine-learned potential, ±0.1 kcal/mol):

CC[C@]1(OC)CO[C@H](/C=C/Cl)C1

conformer,shape,ΔE (kcal/mol)
1,C1-C2-C3-O4 -55°; C2-C3-O4-C5 -55°; O7-C8-C9-C10 -3°,0.00
2,C1-C2-C3-O4 56°; C2-C3-O4-C5 55°; O7-C8-C9-C10 -4°,0.09
3,C1-C2-C3-O4 56°; C2-C3-O4-C5 55°; O7-C8-C9-C10 123°,0.17
4,C1-C2-C3-O4 52°; C2-C3-O4-C5 60°; O7-C8-C9-C10 -4°,0.61
5,C1-C2-C3-O4 -59°; C2-C3-O4-C5 -176°; O7-C8-C9-C10 4°,0.70

CC[C@]1(OC)CO[C@H](/C=C\Cl)C1

conformer,shape,ΔE (kcal/mol)
1,C1-C2-C3-O4 55°; C2-C3-O4-C5 56°; O7-C8-C9-C10 158°,0.00
2,C1-C2-C3-O4 -55°; C2-C3-O4-C5 -55°; O7-C8-C9-C10 148°,0.27
3,C1-C2-C3-O4 -61°; C2-C3-O4-C5 180°; O7-C8-C9-C10 140°,1.34
4,C1-C2-C3-O4 61°; C2-C3-O4-C5 -179°; O7-C8-C9-C10 140°,1.40
5,C1-C2-C3-O4 -165°; C2-C3-O4-C5 -53°; O7-C8-C9-C10 147°,1.81

CC[C@]1(OC)NCN(C(N)=O)[C@@H]1C(C)(C)C

conformer,shape,ΔE (kcal/mol)
1,C1-C2-C3-O4 -47°; C2-C3-O4-C5 -63°; C7-N8-C9-N10 -23°; N8-C9-N10-H28 -30°; N8-C12-C13-C14 55°,0.00
2,C1-C2-C3-O4 -45°; C2-C3-O4-C5 -66°; C7-N8-C9-N10 -23°; N8-C9-N10-H28 -165°; N8-C12-C13-C14 55°,1.51
3,C1-C2-C3-O4 48°; C2-C3-O4-C5 69°; C7-N8-C9-N10 -29°; N8-C9-N10-H28 168°; N8-C12-C13-C14 -64°,1.85
4,C1-C2-C3-O4 -45°; C2-C3-O4-C5 -68°; C7-N8-C9-N10 165°; N8-C9-N10-H28 -31°; N8-C12-C13-C14 172°,2.10
5,C1-C2-C3-O4 -54°; C2-C3-O4-C5 97°; C7-N8-C9-N10 -22°; N8-C9-N10-H28 -29°; N8-C12-C13-C14 -63°,2.39

CCC1(O[C@]23CCCCC[C@H]2Sc2[nH]cnc23)CCSCC1

conformer,shape,ΔE (kcal/mol)
1,C1-C2-C3-O4 -66°; C2-C3-O4-C5 169°; C3-O4-C5-C6 -91°; C2 on C3 axial; O4 on C3 equatorial,0.00
2,C1-C2-C3-O4 -63°; C2-C3-O4-C5 -170°; C3-O4-C5-C6 -156°; C2 on C3 axial; O4 on C3 equatorial,1.10
3,C1-C2-C3-O4 178°; C2-C3-O4-C5 -47°; C3-O4-C5-C6 -143°; C2 on C3 equatorial; O4 on C3 axial,1.71
4,C1-C2-C3-O4 -94°; C2-C3-O4-C5 63°; C3-O4-C5-C6 -81°; C2 on C3 axial; O4 on C3 equatorial,3.46
5,C1-C2-C3-O4 179°; C2-C3-O4-C5 55°; C3-O4-C5-C6 -95°,4.43

CC[C@]1(OC[C@H](CCO)C(F)F)C[C@H](CCO)CN1C

conformer,shape,ΔE (kcal/mol)
1,C1-C2-C3-O4 61°; C2-C3-O4-C5 175°; C3-O4-C5-C6 167°; O4-C5-C6-C7 65°; C5-C6-C7-C8 179°,0.00
2,C1-C2-C3-O4 55°; C2-C3-O4-C5 71°; C3-O4-C5-C6 176°; O4-C5-C6-C7 -178°; C5-C6-C7-C8 175°,2.19
3,C1-C2-C3-O4 64°; C2-C3-O4-C5 172°; C3-O4-C5-C6 96°; O4-C5-C6-C7 170°; C5-C6-C7-C8 56°,3.29
4,C1-C2-C3-O4 -44°; C2-C3-O4-C5 179°; C3-O4-C5-C6 171°; O4-C5-C6-C7 -64°; C5-C6-C7-C8 171°,3.77
5,C1-C2-C3-O4 -42°; C2-C3-O4-C5 -179°; C3-O4-C5-C6 178°; O4-C5-C6-C7 -71°; C5-C6-C7-C8 77°,4.39

CC[C@]1(OC[C@H](CCO)C(F)F)C[C@@H](CCO)CN1C

conformer,shape,ΔE (kcal/mol)
1,C1-C2-C3-O4 -169°; C2-C3-O4-C5 -52°; C3-O4-C5-C6 -147°; O4-C5-C6-C7 -71°; C5-C6-C7-C8 54°; hydrogen bond O9-H···O4 1.94 Å,0.00
2,C1-C2-C3-O4 148°; C2-C3-O4-C5 62°; C3-O4-C5-C6 -178°; O4-C5-C6-C7 -70°; C5-C6-C7-C8 148°; hydrogen bond O9-H···O17 1.90 Å; hydrogen bond O17-H···O4 1.82 Å,1.42
3,C1-C2-C3-O4 -167°; C2-C3-O4-C5 -51°; C3-O4-C5-C6 -170°; O4-C5-C6-C7 61°; C5-C6-C7-C8 148°,1.75
4,C1-C2-C3-O4 -172°; C2-C3-O4-C5 -61°; C3-O4-C5-C6 111°; O4-C5-C6-C7 -178°; C5-C6-C7-C8 93°,2.09
5,C1-C2-C3-O4 -166°; C2-C3-O4-C5 -56°; C3-O4-C5-C6 -177°; O4-C5-C6-C7 44°; C5-C6-C7-C8 53°,3.21